# Calculated conformers (gas phase, atoms numbered as in the SMILES, hydrogens last, ±0.4 kJ/mol)

## CC(=O)C/C=C/C=C/C=C/C=O

conformer: shape, energy above the lowest (kJ/mol)
- 1: C1-C2-C4-C5 -167°; C2-C4-C5-C6 128°; C5-C6-C7-C8 179°; C7-C8-C9-C10 179°; C9-C10-C11-O12 179°, 0.0
- 2: C1-C2-C4-C5 87°; C2-C4-C5-C6 -116°; C5-C6-C7-C8 179°; C7-C8-C9-C10 179°; C9-C10-C11-O12 180°, 0.7
- 3: C1-C2-C4-C5 -73°; C2-C4-C5-C6 -108°; C5-C6-C7-C8 179°; C7-C8-C9-C10 180°; C9-C10-C11-O12 180°, 3.7
- 4: C1-C2-C4-C5 82°; C2-C4-C5-C6 19°; C5-C6-C7-C8 -179°; C7-C8-C9-C10 -180°; C9-C10-C11-O12 -180°, 4.7
- 5: C1-C2-C4-C5 -83°; C2-C4-C5-C6 116°; C5-C6-C7-C8 -179°; C7-C8-C9-C10 -180°; C9-C10-C11-O12 0°, 8.2

## CC(=O)C/C=C/C=C\C=C/C=O

- 1: C1-C2-C4-C5 167°; C2-C4-C5-C6 -128°; C5-C6-C7-C8 -180°; C7-C8-C9-C10 179°; C9-C10-C11-O12 1°, 0.0
- 2: C1-C2-C4-C5 81°; C2-C4-C5-C6 -115°; C5-C6-C7-C8 180°; C7-C8-C9-C10 -180°; C9-C10-C11-O12 0°, 0.1
- 3: C1-C2-C4-C5 72°; C2-C4-C5-C6 106°; C5-C6-C7-C8 -180°; C7-C8-C9-C10 179°; C9-C10-C11-O12 -179°, 0.5
- 4: C1-C2-C4-C5 93°; C2-C4-C5-C6 -111°; C5-C6-C7-C8 -170°; C7-C8-C9-C10 48°; C9-C10-C11-O12 -166°, 2.5
- 5: C1-C2-C4-C5 82°; C2-C4-C5-C6 20°; C5-C6-C7-C8 -180°; C7-C8-C9-C10 -180°; C9-C10-C11-O12 0°, 3.0